**Deprotonation enthalpies of CC(=O)Oc1ccccc1C(C)(C)C (computed, gas phase, 298.15 K, machine-learned potential, ±0.6 kcal/mol)**

ion formed: atom; deprotonation enthalpy (kcal/mol)
[CH2-]C(=O)Oc1ccccc1C(C)(C)C: C; 360.4